Electron affinities of radicals (calculated, isolated molecules, 298.15 K, machine-learned potential, ±0.02 eV)

radical: anion; electron affinity (eV)
[O]B(O)c1ncccc1-c1ccc([N+](=O)[O-])cc1: O=[N+]([O-])c1ccc(-c2cccnc2B([O-])O)cc1; 3.495
[CH2]C(=O)C(=O)Cc1ccc(F)cc1: [CH2-]C(=O)C(=O)Cc1ccc(F)cc1; 2.595
CC(=O)C(=O)[CH]c1ccc(F)cc1: CC(=O)C(=O)[CH-]c1ccc(F)cc1; 2.561